**Bond strengths (computed, isolated molecules, 298.15 K, machine-learned potential, ±1.8 kJ/mol)**

C=CCC(=O)CC(C)=O:

bond: radicals formed, bond dissociation enthalpy (kJ/mol)
C-C: [CH2]C=C + CC(=O)C[C]=O, 292
C-C: [CH2]C(=O)CC=C + C[C]=O, 323
C-C: C=CC[C]=O + [CH2]C(C)=O, 324
C-H: C=C[CH]C(=O)CC(C)=O + [H], 336
C-C: C=CCC(=O)C[C]=O + [CH3], 357
C-H: C=CCC(=O)[CH]C(C)=O + [H], 384
C-C: [CH]=C + [CH2]C(=O)CC(C)=O, 395
C-H: [CH2]C(=O)CC(=O)CC=C + [H], 403
C-H: C=[C]CC(=O)CC(C)=O + [H], 454
C-H: [CH]=CCC(=O)CC(C)=O + [H], 465

ClCCCl:

C-Cl: [Cl] + [CH2]CCl, 350
C-C: [CH2]Cl + [CH2]Cl, 363
C-H: Cl[CH]CCl + [H], 407